Calculated bonds broken and formed (gas phase, 298.15 K, bond dissociation enthalpies in kcal/mol, from a machine-learned potential, ±0.5 kcal/mol)

O=C(CO)N=CC1CO1 + Cl (hydrogen chloride) -> O=C(CCl)N=CC1CO1 + O (water): ΔH -1.2 kcal/mol
  broken: C-O in O=C(CO)N=CC1CO1 89.9, Cl-H in Cl (hydrogen chloride) 103.0
  formed: C-Cl in O=C(CCl)N=CC1CO1 75.5, O-H in O (water) 118.6

BrCNCBr + F (hydrogen fluoride) -> FCNCBr + Br (hydrogen bromide): ΔH 3.6 kcal/mol
  broken: C-Br in BrCNCBr 64.0, F-H in F (hydrogen fluoride) 136.3
  formed: C-F in FCNCBr 109.5, Br-H in Br (hydrogen bromide) 87.2